## Computed conformers of CN(C)[C@@H](C=O)/C=C\c1ccc(C#N)cc1 (isolated molecules, atoms numbered as in the SMILES, hydrogens last, ±0.4 kJ/mol)

| conformer | shape | ΔE (kJ/mol) |
| --- | --- | --- |
| 1 | C1-N2-C4-C5 62°; N2-C4-C5-O6 -140°; N2-C4-C7-C8 140°; C7-C8-C9-C10 39° | 0.00 |
| 2 | C1-N2-C4-C5 163°; N2-C4-C5-O6 146°; N2-C4-C7-C8 106°; C7-C8-C9-C10 53° | 8.40 |
| 3 | C1-N2-C4-C5 68°; N2-C4-C5-O6 117°; N2-C4-C7-C8 89°; C7-C8-C9-C10 -35° | 13.37 |
| 4 | C1-N2-C4-C5 -177°; N2-C4-C5-O6 13°; N2-C4-C7-C8 140°; C7-C8-C9-C10 131° | 15.24 |
| 5 | C1-N2-C4-C5 -180°; N2-C4-C5-O6 -141°; N2-C4-C7-C8 -23°; C7-C8-C9-C10 139° | 17.00 |